## Computed reaction thermochemistry (gas phase, 298.15 K, ±0.6 to 1.2 kcal/mol)

reaction	type	reaction enthalpy (kcal/mol)	ΔG (kcal/mol)
acetylene, C#C + CCS(=O)(=O)NCF = C#CCS(=O)(=O)NCF + methane, C	reverse of the exchange of groups with methane	-3.2	-3.1
C#CC(Cl)S(=O)(=O)NCF + hydrogen chloride, Cl = C#CCS(=O)(=O)NCF + chlorine, ClCl	reverse of the chlorination of a saturated carbon	20.0	19.5
C#CCS(=O)(=O)NC(F)Cl + hydrogen chloride, Cl = C#CCS(=O)(=O)NCF + chlorine, ClCl	reverse of the chlorination of a saturated carbon	26.7	26.0
propyne, C#CC + CS(=O)(=O)NCF = C#CCS(=O)(=O)NCF + methane, C	reverse of the exchange of groups with methane	0.6	2.0
C=CCS(=O)(=O)NCF = C#CCS(=O)(=O)NCF + hydrogen, [H][H]	reverse of the hydrogenation of the C#C bond to C=C	43.8	34.8
ammonia, N + O=C(O)C1CCCCC1Cc1ccccc1 = NC(=O)C1CCCCC1Cc1ccccc1 + water, O	reverse of the hydrolysis of the C(=O)-N bond	-1.0	-1.8
CC1CCCCC1C(N)=O + toluene, Cc1ccccc1 = NC(=O)C1CCCCC1Cc1ccccc1 + methane, C	reverse of the exchange of groups with methane	-3.6	-0.3
NC(=O)C1C(Cl)CCCC1Cc1ccccc1 + hydrogen chloride, Cl = NC(=O)C1CCCCC1Cc1ccccc1 + chlorine, ClCl	reverse of the chlorination of a saturated carbon	30.6	28.5
NC(=O)C1CCCCC1Cc1ccc(Cl)cc1 + hydrogen chloride, Cl = NC(=O)C1CCCCC1Cc1ccccc1 + chlorine, ClCl	reverse of the chlorination of the aromatic ring	29.6	28.7
NC(=O)C1CCCCC1Cc1ccc([N+](=O)[O-])cc1 + water, O = NC(=O)C1CCCCC1Cc1ccccc1 + nitric acid, O[N+](=O)[O-]	reverse of the nitration of the aromatic ring with nitric acid	31.4	29.3
NC(=O)C1CCCCC1Cc1cccc([N+](=O)[O-])c1 + water, O = NC(=O)C1CCCCC1Cc1ccccc1 + nitric acid, O[N+](=O)[O-]	reverse of the nitration of the aromatic ring with nitric acid	30.2	27.4
NC(=O)C1CCCCC1Cc1cccc(Cl)c1 + hydrogen chloride, Cl = NC(=O)C1CCCCC1Cc1ccccc1 + chlorine, ClCl	reverse of the chlorination of the aromatic ring	29.9	28.9
NC(=O)C1CC(Cl)CCC1Cc1ccccc1 + hydrogen chloride, Cl = NC(=O)C1CCCCC1Cc1ccccc1 + chlorine, ClCl	reverse of the chlorination of a saturated carbon	31.8	30.1
CCCCC(Br)NC(C)=O = CCCC=CNC(C)=O + hydrogen bromide, Br	reverse of the addition of hydrogen bromide to the C=C bond	15.3	4.7
ethane, CC + CCCC=CNC=O = CCCC=CNC(C)=O + methane, C	reverse of the exchange of groups with methane	-9.0	-8.2
CCCC(Cl)CNC(C)=O = CCCC=CNC(C)=O + hydrogen chloride, Cl	reverse of the addition of hydrogen chloride to the C=C bond	14.6	4.1
CC=CNC(C)=O + propane, CCC = CCCC=CNC(C)=O + methane, C	reverse of the exchange of groups with methane	-2.8	-0.7
CCC(Cl)C=CNC(C)=O + hydrogen chloride, Cl = CCCC=CNC(C)=O + chlorine, ClCl	reverse of the chlorination of a saturated carbon	31.3	31.1
CC(=O)NC=CCC(C)Cl + hydrogen chloride, Cl = CCCC=CNC(C)=O + chlorine, ClCl	reverse of the chlorination of a saturated carbon	32.5	31.6
CCCC(O)CNC(C)=O = CCCC=CNC(C)=O + water, O	reverse of the addition of water to the C=C bond	9.6	-2.2
CCCCCNC(C)=O = CCCC=CNC(C)=O + hydrogen, [H][H]	reverse of the hydrogenation of the C=C bond	25.6	17.5
CC(=O)COC(=O)c1cccc(CN)c1[N+](=O)[O-] + water, O = CC(=O)COC(=O)c1cccc(CN)c1 + nitric acid, O[N+](=O)[O-]	reverse of the nitration of the aromatic ring with nitric acid	24.0	22.0
acetaldehyde, CC=O + CCOC(=O)c1cccc(CN)c1 = CC(=O)COC(=O)c1cccc(CN)c1 + methane, C	reverse of the exchange of groups with methane	-6.7	-4.1
COC(C)(O)COC(=O)c1cccc(CN)c1 = CC(=O)COC(=O)c1cccc(CN)c1 + methanol, CO	reverse of the addition of methanol to the carbonyl group	11.3	-2.6
CC(O)(C#N)COC(=O)c1cccc(CN)c1 = CC(=O)COC(=O)c1cccc(CN)c1 + hydrogen cyanide, C#N	reverse of the addition of hydrogen cyanide to the carbonyl group	12.2	0.8
CC(COC(=O)c1cccc(CN)c1)=NO + water, O = CC(=O)COC(=O)c1cccc(CN)c1 + hydroxylamine, NO	reverse of the oxime formation	11.0	9.0
CC(=O)COC(=O)c1cc(CN)cc([N+](=O)[O-])c1 + water, O = CC(=O)COC(=O)c1cccc(CN)c1 + nitric acid, O[N+](=O)[O-]	reverse of the nitration of the aromatic ring with nitric acid	30.0	28.6
CC(O)(O)COC(=O)c1cccc(CN)c1 = CC(=O)COC(=O)c1cccc(CN)c1 + water, O	reverse of the hydration of the carbonyl group	7.9	-4.3
CC(=O)COC(=O)c1cc(CN)ccc1Cl + hydrogen chloride, Cl = CC(=O)COC(=O)c1cccc(CN)c1 + chlorine, ClCl	reverse of the chlorination of the aromatic ring	24.3	23.9
CC(CCl)CC(C)(COC(=O)c1c[nH]nn1)c1ccnnc1 + hydrogen chloride, Cl = CC(C)CC(C)(COC(=O)c1c[nH]nn1)c1ccnnc1 + chlorine, ClCl	reverse of the chlorination of a saturated carbon	27.9	26.8
CC(C)CC(C)(COC(=O)c1nn[nH]c1[N+](=O)[O-])c1ccnnc1 + water, O = CC(C)CC(C)(COC(=O)c1c[nH]nn1)c1ccnnc1 + nitric acid, O[N+](=O)[O-]	reverse of the nitration of the aromatic ring with nitric acid	16.0	14.1
CC(C)CC(C)(COC(=O)c1c[nH]nn1)c1ccnnc1Cl + hydrogen chloride, Cl = CC(C)CC(C)(COC(=O)c1c[nH]nn1)c1ccnnc1 + chlorine, ClCl	reverse of the chlorination of the aromatic ring	26.6	25.6
CC(C)CC(C)(CO)c1ccnnc1 + O=C(O)c1c[nH]nn1 = CC(C)CC(C)(COC(=O)c1c[nH]nn1)c1ccnnc1 + water, O	reverse of the hydrolysis of the C(=O)-O bond	-3.9	-2.0
CC(C)CC(C)(COC(=O)c1c[nH]nn1)c1cnnc(Cl)c1 + hydrogen chloride, Cl = CC(C)CC(C)(COC(=O)c1c[nH]nn1)c1ccnnc1 + chlorine, ClCl	reverse of the chlorination of the aromatic ring	29.0	28.2
CC(C)CC(C)(COC(=O)c1c[nH]nn1)c1cnncc1[N+](=O)[O-] + water, O = CC(C)CC(C)(COC(=O)c1c[nH]nn1)c1ccnnc1 + nitric acid, O[N+](=O)[O-]	reverse of the nitration of the aromatic ring with nitric acid	20.3	18.3
CC(COC(=O)c1c[nH]nn1)c1ccnnc1 + CCC(C)C = CC(C)CC(C)(COC(=O)c1c[nH]nn1)c1ccnnc1 + methane, C	reverse of the exchange of groups with methane	-2.2	1.3
CC(C)C(Cl)C(C)(COC(=O)c1c[nH]nn1)c1ccnnc1 + hydrogen chloride, Cl = CC(C)CC(C)(COC(=O)c1c[nH]nn1)c1ccnnc1 + chlorine, ClCl	reverse of the chlorination of a saturated carbon	29.3	27.7
COC(=O)C1CCC(C(C)(C)Cl)C1=O = C=C(C)C1CCC(C(=O)OC)C1=O + hydrogen chloride, Cl	reverse of the addition of hydrogen chloride to the C=C bond	17.2	5.2
C=C(C)C1C(=O)C(C(=O)OC)CC1Cl + hydrogen chloride, Cl = C=C(C)C1CCC(C(=O)OC)C1=O + chlorine, ClCl	reverse of the chlorination of a saturated carbon	29.7	29.2
C=C(C)C1CCC(C(=O)OC)C1=NO + water, O = C=C(C)C1CCC(C(=O)OC)C1=O + hydroxylamine, NO	reverse of the oxime formation	10.1	8.4
C=C(C)C1CCC(C(=O)OC)C1=NC + water, O = C=C(C)C1CCC(C(=O)OC)C1=O + methylamine, CN	reverse of the imine formation with methylamine	1.3	-0.4
COC(=O)C1CCC(C(C)CCl)C1=O = C=C(C)C1CCC(C(=O)OC)C1=O + hydrogen chloride, Cl	reverse of the addition of hydrogen chloride to the C=C bond	13.1	1.8
C=C(C)C1CCC(C(=O)OC)C1(O)O = C=C(C)C1CCC(C(=O)OC)C1=O + water, O	reverse of the hydration of the carbonyl group	7.5	-4.8
COC(=O)C1CCC(C2(C)CC=CCC2)C1=O = C=C(C)C1CCC(C(=O)OC)C1=O + 1,3-butadiene, C=CC=C	reverse of the Diels-Alder reaction with 1,3-butadiene	38.2	22.3
C=CC1CCC(C(=O)OC)C1=O + ethane, CC = C=C(C)C1CCC(C(=O)OC)C1=O + methane, C	reverse of the exchange of groups with methane	-5.7	-4.9